**Bonds broken and formed (calculated, isolated molecules, 298.15 K, bond dissociation enthalpies in kJ/mol, from a machine-learned potential, ±2 kJ/mol)**

OB(O)c1cccnn1 + hydrogen chloride (Cl) -> OB(O)c1nnccc1Cl + hydrogen ([H][H]): ΔH 61 kJ/mol
  broken: C-H in OB(O)c1cccnn1 465, Cl-H in hydrogen chloride (Cl) 431
  formed: C-Cl in OB(O)c1nnccc1Cl 400, H-H in hydrogen ([H][H]) 435